**Computed enthalpies of isomers (gas phase, 298.15 K, machine-learned potential, ±0.3 kcal/mol)**

C19H29ClFN3

isomer	relative enthalpy (kcal/mol)
CN[C@H]1[C@@H](Cl)[C@]2(N(Cc3ccccn3)C(C)C)[C@H](F)CCCC[C@H]12	0.0
CN[C@H]1[C@H](Cl)[C@]2(N(Cc3ccccn3)C(C)C)[C@@H](F)CCCC[C@@H]12	4.9
CN[C@H]1[C@H](Cl)[C@@]2(N(Cc3ccccn3)C(C)C)[C@@H](F)CCCC[C@@H]12	5.5
CN[C@H]1[C@H](Cl)[C@@]2(N(Cc3ccccn3)C(C)C)[C@H]1CCCC[C@H]2F	8.1

C16H19N5O3

isomer	relative enthalpy (kcal/mol)
O=C(N[C@H]1CC[C@H]2CCO[C@H]21)c1c[nH]c(C(=O)Nc2cc[nH]n2)c1	0.0
O=C(N[C@H]1CC[C@@H]2CCO[C@@H]21)c1c[nH]c(C(=O)Nc2cc[nH]n2)c1	2.4
O=C(N[C@H]1CC[C@@H]2CCO[C@H]21)c1c[nH]c(C(=O)Nc2cc[nH]n2)c1	12.5
O=C(N[C@H]1CC[C@H]2CCO[C@@H]21)c1c[nH]c(C(=O)Nc2cc[nH]n2)c1	13.6

C11H20N2O

isomer	relative enthalpy (kcal/mol)
C1CC[C@H]2C[C@H]3CNC[C@H]3O[C@H]2NC1	0.0
C1CC[C@H]2C[C@H]3CNC[C@H]3O[C@@H]2NC1	2.2
C1CC[C@H]2C[C@H]3CNC[C@@H]3O[C@@H]2NC1	3.0
C1CC[C@H]2C[C@H]3CNC[C@@H]3O[C@H]2NC1	3.5